Bond strengths of O=C(O)CCc1ccc([N+](=O)[O-])cc1, computed (gas phase, 298.15 K, ±2 kJ/mol):

| bond | radicals formed | bond dissociation enthalpy (kJ/mol) |
| --- | --- | --- |
| C-O | O=[C]CCc1ccc([N+](=O)[O-])cc1 + [OH] | 460.2 |
| C-C | O=[C]O + [CH2]Cc1ccc([N+](=O)[O-])cc1 | 391.8 |
| C-C | [CH2]C(=O)O + [CH2]c1ccc([N+](=O)[O-])cc1 | 308.8 |
| C-C | [CH2]CC(=O)O + O=[N+]([O-])c1cc[c]cc1 | 435.6 |
| O-H | [O]C(=O)CCc1ccc([N+](=O)[O-])cc1 + [H] | 462.5 |
| C-H | O=C(O)[CH]Cc1ccc([N+](=O)[O-])cc1 + [H] | 395.8 |
| C-H | O=C(O)C[CH]c1ccc([N+](=O)[O-])cc1 + [H] | 372.0 |
| C-H | O=C(O)CCc1[c]cc([N+](=O)[O-])cc1 + [H] | 473.0 |
| C-H | O=C(O)CCc1c[c]c([N+](=O)[O-])cc1 + [H] | 482.9 |
| C-N | O=C(O)CCc1cc[c]cc1 + O=[N+][O-] | 310.7 |